**Isomers of C10H10O2 (computed, gas phase, 298.15 K, ±2 kJ/mol)**

isomer: enthalpy above the lowest of these (kJ/mol)
CCc1cc2ccc(O)cc2o1: 0.0
COc1cc2ccc(C)cc2o1: 46.7
O=CC/C(O)=C/c1ccccc1: 55.1
O=C/C=C/[C@@H](O)c1ccccc1: 78.0
O=C1C=CC[C@@H](c2ccco2)C1: 81.4
C=CCOc1cccc(C=O)c1: 107.8
CC(=O)CC=C=Cc1ccco1: 206.5
C1=C[C@@H](c2ccccc2)OOC1: 316.0